## Enthalpies of isomers (calculated, gas phase, 298.15 K)

### C9H11N3O4S (±0.3 kcal/mol)

| isomer | relative enthalpy (kcal/mol) |
| --- | --- |
| O=C(O)[C@@H]1CC[C@H](S(=O)(=O)c2ccnnc2)N1 | 0.0 |
| O=C(O)[C@@H]1CC[C@@H](S(=O)(=O)c2ccnnc2)N1 | 0.2 |

### C9H8O (±0.2 kcal/mol)

| isomer | relative enthalpy (kcal/mol) |
| --- | --- |
| C#C/C=C/OCC(=C)C#C | 0.0 |
| C#C/C=C\OCC(=C)C#C | 1.3 |

### C16H25N3O (±0.3 kcal/mol)

| isomer | relative enthalpy (kcal/mol) |
| --- | --- |
| Nc1cc(CCC[C@@H]2C[C@@H]3CCCCOC[C@@H]23)ncn1 | 0.0 |
| Nc1cc(CCC[C@@H]2C[C@H]3CCCCOC[C@H]32)ncn1 | 1.1 |
| Nc1cc(CCC[C@@H]2C[C@H]3CCCCOC[C@@H]32)ncn1 | 3.2 |
| Nc1cc(CCC[C@@H]2C[C@@H]3CCCCOC[C@H]23)ncn1 | 4.2 |

### C9H7F4N (±0.6 kcal/mol)

| isomer | relative enthalpy (kcal/mol) |
| --- | --- |
| N=C(CC(F)(F)F)c1ccc(F)cc1 | 0.0 |
| N=C(Cc1ccc(F)cc1)C(F)(F)F | 5.0 |

### C7H9NO2S (±0.2 kcal/mol)

| isomer | relative enthalpy (kcal/mol) |
| --- | --- |
| OCC/C(=N\O)c1cccs1 | 0.0 |
| OCC/C(=N/O)c1cccs1 | 0.1 |

### C4H4FNO (±0.17 kcal/mol)

| isomer | relative enthalpy (kcal/mol) |
| --- | --- |
| N#C[C@@H]1O[C@H]1CF | 0.0 |
| N#C[C@@H]1O[C@@H]1CF | 0.5 |

### C13H14FNO (±0.3 kcal/mol)

| isomer | relative enthalpy (kcal/mol) |
| --- | --- |
| NC(=O)[C@@H]1C=CCC[C@H]1c1ccc(F)cc1 | 0.0 |
| NC(=O)[C@@H]1C=CCC[C@@H]1c1ccc(F)cc1 | 0.8 |

### C7H16Si (±0.18 kcal/mol)

| isomer | relative enthalpy (kcal/mol) |
| --- | --- |
| CC(C)(C)C/C=C/[SiH3] | 0.0 |
| CC(C)(C)C/C=C\[SiH3] | 1.3 |